# Computed enthalpies of homolysis (gas phase, 298.15 K, machine-learned potential, ±1.8 kJ/mol)

## N=C(O)CC1CO1

| bond | radicals formed | enthalpy of homolysis (kJ/mol) |
| --- | --- | --- |
| C-O | N=[C]CC1CO1 + hydroxyl radical ([OH]) | 452 |
| C-H | N=C(O)CC1[CH]O1 + hydrogen atom ([H]) | 436 |
| C-H | N=C(O)C[C]1CO1 + hydrogen atom ([H]) | 431 |
| O-H | N=C([O])CC1CO1 + hydrogen atom ([H]) | 425 |
| N-H | [N]=C(O)CC1CO1 + hydrogen atom ([H]) | 417 |
| C-C | N=[C]O + [CH2]C1CO1 | 389 |
| C-H | N=C(O)[CH]C1CO1 + hydrogen atom ([H]) | 386 |
| C-C | [CH2]C(=N)O + [CH]1CO1 | 375 |

## N=C(O)CS

| bond | radicals formed | enthalpy of homolysis (kJ/mol) |
| --- | --- | --- |
| C-O | N=[C]CS + hydroxyl radical ([OH]) | 456 |
| O-H | N=C([O])CS + hydrogen atom ([H]) | 424 |
| N-H | [N]=C(O)CS + hydrogen atom ([H]) | 419 |
| C-C | N=[C]O + [CH2]S | 372 |
| C-H | N=C(O)[CH]S + hydrogen atom ([H]) | 370 |
| S-H | N=C(O)C[S] + hydrogen atom ([H]) | 365 |
| C-S | [CH2]C(=N)O + sulfanyl radical ([SH]) | 284 |

## N=C(O)C[N+](=O)[O-]

| bond | radicals formed | enthalpy of homolysis (kJ/mol) |
| --- | --- | --- |
| C-O | N=[C]C[N+](=O)[O-] + hydroxyl radical ([OH]) | 451 |
| O-H | N=C([O])C[N+](=O)[O-] + hydrogen atom ([H]) | 426 |
| N-H | [N]=C(O)C[N+](=O)[O-] + hydrogen atom ([H]) | 421 |
| C-C | N=[C]O + [CH2][N+](=O)[O-] | 381 |
| C-H | N=C(O)[CH][N+](=O)[O-] + hydrogen atom ([H]) | 379 |
| C-N | [CH2]C(=N)O + O=[N+][O-] | 209 |

## N=C(O)Cc1ccco1

| bond | radicals formed | enthalpy of homolysis (kJ/mol) |
| --- | --- | --- |
| C-H | N=C(O)Cc1[c]cco1 + hydrogen atom ([H]) | 502 |
| C-H | N=C(O)Cc1c[c]co1 + hydrogen atom ([H]) | 502 |
| C-H | N=C(O)Cc1cc[c]o1 + hydrogen atom ([H]) | 502 |
| C-O | N=[C]Cc1ccco1 + hydroxyl radical ([OH]) | 458 |
| C-C | [CH2]C(=N)O + [c]1ccco1 | 442 |
| O-H | N=C([O])Cc1ccco1 + hydrogen atom ([H]) | 429 |
| N-H | [N]=C(O)Cc1ccco1 + hydrogen atom ([H]) | 421 |
| C-H | N=C(O)[CH]c1ccco1 + hydrogen atom ([H]) | 342 |
| C-C | N=[C]O + [CH2]c1ccco1 | 335 |

## N=C(S)CCCO

| bond | radicals formed | enthalpy of homolysis (kJ/mol) |
| --- | --- | --- |
| O-H | N=C(S)CCC[O] + hydrogen atom ([H]) | 447 |
| C-H | N=C(S)C[CH]CO + hydrogen atom ([H]) | 415 |
| C-O | [CH2]CCC(=N)S + hydroxyl radical ([OH]) | 404 |
| N-H | [N]=C(S)CCCO + hydrogen atom ([H]) | 391 |
| C-H | N=C(S)CC[CH]O + hydrogen atom ([H]) | 387 |
| C-H | N=C(S)[CH]CCO + hydrogen atom ([H]) | 381 |
| C-C | N=[C]S + [CH2]CCO | 372 |
| C-C | [CH2]CC(=N)S + [CH2]O | 371 |
| S-H | N=C([S])CCCO + hydrogen atom ([H]) | 363 |
| C-C | [CH2]C(=N)S + [CH2]CO | 354 |
| C-S | N=[C]CCCO + sulfanyl radical ([SH]) | 323 |

## N=CCB(O)O

| bond | radicals formed | enthalpy of homolysis (kJ/mol) |
| --- | --- | --- |
| B-O | N=CC[B]O + hydroxyl radical ([OH]) | 630 |
| O-H | N=CCB([O])O + hydrogen atom ([H]) | 487 |
| C-B | [CH2]C=N + O[B]O | 415 |
| C-H | N=[C]CB(O)O + hydrogen atom ([H]) | 403 |
| N-H | [N]=CCB(O)O + hydrogen atom ([H]) | 388 |
| C-C | [CH]=N + [CH2]B(O)O | 380 |
| C-H | N=C[CH]B(O)O + hydrogen atom ([H]) | 368 |